# Bonds broken and formed (computed, gas phase, 298.15 K, bond dissociation enthalpies in kJ/mol, ±2 kJ/mol)

CC(=O)CC(Br)CCCl + hydrogen fluoride (F) -> FCCl + CC(=O)CC(C)Br: ΔH 55 kJ/mol
  broken: C-C in CC(=O)CC(Br)CCCl 363, F-H in hydrogen fluoride (F) 570
  formed: C-F in FCCl 459, C-H in CC(=O)CC(C)Br 419